Enthalpies of isomers of C12H13ClOS, computed (gas phase, 298.15 K, from a machine-learned potential, ±1 kJ/mol):

isomer: relative enthalpy (kJ/mol)
C[S@](=O)/C=C(\c1ccc(Cl)cc1)C1CC1: 0
C[S@](=O)/C=C(/c1ccc(Cl)cc1)C1CC1: 3